# Proton affinities of CC(C)(C=O)Cc1ccccc1, computed (isolated molecules, 298.15 K, ±2 kJ/mol)

| ion formed | atom | proton affinity (kJ/mol) |
| --- | --- | --- |
| CC(C)(C=[OH+])Cc1ccccc1 | O | 821.2 |